**Reaction thermochemistry (computed, gas phase, 298.15 K, from a machine-learned potential, ±0.6 kcal/mol)**

{"reaction": "COC(C)CCNC(C)=O + C (methane) = CCNC(C)=O + COC(C)C", "reaction_enthalpy_kcal_per_mol": 4.3}
{"reaction": "COC(C)CCS(C)(=O)=O + ClCl (chlorine) = COC(C)C(Cl)CS(C)(=O)=O + Cl (hydrogen chloride)", "reaction_enthalpy_kcal_per_mol": -27.5}
{"reaction": "COC(C)CCSC + ClCl (chlorine) = COC(CCl)CCSC + Cl (hydrogen chloride)", "reaction_enthalpy_kcal_per_mol": -26.8}
{"reaction": "COC(C)CC[N+](=O)[O-] + ClCl (chlorine) = COC(C)(Cl)CC[N+](=O)[O-] + Cl (hydrogen chloride)", "reaction_enthalpy_kcal_per_mol": -33.8}
{"reaction": "COCCC(C)C(=O)OC + C (methane) = CCCCOC + COC(C)=O (methyl acetate)", "reaction_enthalpy_kcal_per_mol": 4.3}
{"reaction": "COCCC(C)C1CC1 + C (methane) = CC (ethane) + COCCCC1CC1", "reaction_enthalpy_kcal_per_mol": 4.7}
{"reaction": "COCCC(C)CN + ClCl (chlorine) = COCCC(CN)CCl + Cl (hydrogen chloride)", "reaction_enthalpy_kcal_per_mol": -28.6}
{"reaction": "COCCC(C)Cl + C (methane) = CCCOC + CCCl (chloroethane)", "reaction_enthalpy_kcal_per_mol": 6.6}
{"reaction": "COCCC(C)N(C)C + C (methane) = CCCOC + CCN(C)C", "reaction_enthalpy_kcal_per_mol": 3.9}
{"reaction": "COCCC(C)N=[N+]=[N-] + ClCl (chlorine) = CC(CCOCCl)N=[N+]=[N-] + Cl (hydrogen chloride)", "reaction_enthalpy_kcal_per_mol": -32.6}
{"reaction": "COCCC(C)N[N+](=O)[O-] + C (methane) = CC(C)N[N+](=O)[O-] + CCOC", "reaction_enthalpy_kcal_per_mol": 4.5}
{"reaction": "COCCC(C)OS(=O)(=O)O + C (methane) = CCC(C)OS(=O)(=O)O + COC (dimethyl ether)", "reaction_enthalpy_kcal_per_mol": 10.1}